# Geometry, calculated (isolated molecules, Å, at the energy minimum)

## NN[C@@H](N[C@H]1C[C@H](C(N)=O)c2nn[nH]c2O1)n1ccnc1, C10H15N9O2

36
C10H15N9O2
N 0.7756 1.5981 -3.5835
H -0.1324 0.3815 0.9864
H -0.9582 -2.4675 0.2936
N 1.7419 -1.6467 3.8664
H 2.3003 2.8996 -2.8194
C 0.5109 -2.1456 1.8431
O 0.6326 -0.5480 -0.6997
C -0.4572 -0.3895 0.2831
H -1.8993 -0.5727 -1.1363
H -1.5532 -1.5388 1.6846
C -0.3607 1.2160 -3.0520
C -0.7046 -1.6973 1.0248
N -2.8791 1.6620 -1.5118
N -3.9894 1.7004 -0.6260
C 1.3526 2.4225 -2.6431
N -0.5600 1.7603 -1.8183
C 1.6664 -1.1814 -0.1496
H 2.5181 -2.1016 3.4131
C 0.5493 2.5279 -1.5441
H 0.6516 3.0648 -0.6181
O -0.2519 -0.6141 3.5466
N 3.7284 -1.9225 0.1815
H 1.9151 -1.1011 4.6913
H -1.4318 2.0634 0.0062
H 3.2859 -0.7663 -1.4628
H -2.8430 2.5434 -2.0040
N -1.6098 0.0606 -0.4011
H -3.7240 2.1284 0.2580
N 2.9928 -2.3562 1.1651
C 0.6170 -1.3761 3.1634
H -1.0797 0.5575 -3.5075
C -1.6071 1.4219 -0.8680
H 0.4123 -3.2033 2.0965
C 1.7129 -1.9283 0.9921
H -4.2434 0.7450 -0.4195
N 2.9209 -1.1962 -0.6309

Rotational constants (GHz): 0.472, 0.235, 0.175

## NN[C@@H](Nc1ccc(/C=N/O)cn1)c1ccns1, C10H12N6OS

30
C10H12N6OS
S -0.5422 3.9404 1.0936
C -1.6502 -3.8631 -1.8219
H -2.6342 -2.8831 0.5524
H -2.0139 -0.6943 1.5655
H 0.0391 -1.9797 -2.6637
C 0.8707 3.0989 0.6307
H 1.9285 -0.3720 1.5616
N 2.1192 1.0713 0.1554
C -0.4364 -1.7288 -1.7226
H 2.1991 5.9085 1.7910
C -1.9228 -2.2270 0.0717
C -1.3432 -2.6063 -1.1523
H 3.2282 0.6046 1.7325
O -2.5915 -5.8262 -2.1210
N -0.0722 -0.5550 -1.1858
H -3.1979 -6.3795 -1.6243
C 0.8442 1.7438 -0.0123
C 1.5360 5.1141 1.4788
H 2.9736 3.5956 0.7205
N 0.2373 5.2830 1.6398
N -0.3148 1.0237 0.4933
C -0.6439 -0.2036 -0.0355
H 0.7092 1.8525 -1.0885
H 2.1411 0.3058 -0.5076
C 1.9539 3.8879 0.9082
H -1.1811 -4.0786 -2.7792
H -0.4506 1.1074 1.4887
N -2.4552 -4.7041 -1.2965
C -1.5775 -1.0247 0.6331
N 2.2475 0.5883 1.4946

Rotational constants (GHz): 1.306, 0.140, 0.133

## NN[C@@H](Nc1ccc(/C=N\O)cn1)c1ccns1, C10H12N6OS

30
C10H12N6OS
C -0.4328 0.4435 -0.4213
N 1.6348 -2.3282 -0.6737
C -1.1411 1.0743 -1.4639
C -0.5798 -2.9084 1.1195
C 0.1159 3.0823 -0.9918
H 0.0291 -1.0089 1.8402
H 1.6548 -1.6293 -1.4090
H 2.4794 5.6713 0.3616
H -0.2580 4.8653 -2.1596
H -1.3878 2.8999 -2.5282
C -1.9191 -4.5678 1.9561
H -1.2591 -1.3966 -0.7242
C 0.3511 4.4783 -1.3504
N 1.1526 5.3697 -0.8966
H -2.6117 -5.0679 2.6181
N -1.4534 -5.2228 0.9123
H 2.5155 -2.8217 -0.6801
C 0.7566 2.3616 0.0164
H 1.8873 -0.7921 0.6233
H -1.7489 -2.5739 2.9157
O 1.9538 4.8972 0.1488
C -0.8570 2.3875 -1.7361
N 0.5001 1.0772 0.2953
C 0.0763 -1.5774 0.9114
H 1.5113 2.8286 0.6259
N -0.6921 -0.8552 -0.0966
C -1.4564 -3.2396 2.1185
N 1.4856 -1.7232 0.6098
H -1.8938 0.5323 -2.0192
S -0.4133 -4.2561 0.0777

Rotational constants (GHz): 1.208, 0.149, 0.146

## NN[C@@](O)(Br)c1cncnc1, C5H7BrN4O

18
C5H7BrN4O
H 2.3141 -1.1623 -0.7477
H 0.6383 -2.2777 -2.4921
C -1.3867 0.9906 0.0944
N 0.8785 -2.4231 -1.5159
C 0.5026 1.0372 1.5158
N -2.0747 1.7315 0.9593
N -0.1631 1.7982 2.3870
H 0.7116 -3.3827 -1.2540
H 1.5214 0.7750 1.7624
C 0.6773 -0.3027 -0.5943
H -1.9682 2.7050 2.7680
H -0.8733 -1.5251 -0.9726
O 1.9899 -0.3661 -0.2938
C -0.0744 0.5973 0.3314
N 0.0933 -1.5925 -0.6771
C -1.4189 2.0964 2.0628
Br 0.5233 0.5779 -2.5070
H -1.8909 0.7230 -0.8264

Rotational constants (GHz): 1.392, 0.549, 0.476

## NN[C@@](O)([C@@H]1CCCC[C@H](C(N)=O)C1)[C@H]1CC[C@@H]2CC[C@@H]2[C@@H]1Br, C17H30BrN3O2

53
C17H30BrN3O2
N 2.9625 -1.6788 1.4030
H 3.6121 0.0678 -2.2977
H 3.0960 -0.0389 -4.7536
C -0.6568 -0.9567 1.2836
C 1.2651 0.3873 -3.5067
H 3.3922 -1.9918 2.2614
H 0.0524 0.5381 2.6401
H -0.6941 -1.6369 2.1382
H -1.8098 0.5368 -0.7565
H 0.1903 -2.3643 -1.7132
Br 2.4367 1.7123 0.3821
C 0.3689 -1.3063 -1.8856
H -2.5235 -0.1183 2.9238
H 0.3684 0.7599 -4.0019
H -3.8943 1.8666 2.1014
C -2.0771 0.7949 2.5159
C 2.6271 0.7337 -4.1467
H 3.8759 1.7976 -2.5723
H 2.1098 -1.5568 -3.1041
C 1.7249 1.1935 -2.2617
H -3.0259 -0.6099 -1.2589
C 0.7182 -1.3407 0.6860
H 2.1915 -1.1468 -0.8130
H -0.4988 1.2329 1.1420
O 0.6725 -2.7427 0.5139
C -1.8163 1.7695 3.6493
H 1.8146 -0.1069 1.8898
H -1.5487 -2.1128 -0.2900
H -4.2612 -0.2009 0.8879
H -1.7775 1.8680 5.6844
C -1.8568 -1.3219 0.3896
H -2.5364 2.3109 1.0974
C 1.1769 -0.7506 -0.6938
C -3.5960 0.5466 0.4448
H 0.6143 -1.5987 -4.0137
H 2.5856 1.6626 -4.7129
H -0.6028 -0.8131 -1.9507
N 1.7004 -1.1026 1.7558
C 1.2422 0.7629 -0.8881
H -2.2406 0.3204 5.0633
C -3.0528 1.4560 1.5386
H -2.6203 -1.7767 1.0253
O -1.4471 2.9117 3.4511
N -2.0127 1.2817 4.9044
H 1.5974 -3.0191 0.5839
C -2.5386 -0.1850 -0.3786
H 3.5724 -0.9812 0.9865
H -4.2152 1.1537 -0.2190
C 1.1221 -1.0949 -3.1897
H 1.4767 2.2472 -2.3961
C 3.1826 0.9745 -2.7223
H 0.2717 1.2108 -0.6893
C -0.7181 0.4550 1.8726

Rotational constants (GHz): 0.302, 0.155, 0.142

## NN[C@@](O)(CC(O)(O)Cl)[C@@](O)(Cc1ccoc1)NO, C9H16ClN3O6

35
C9H16ClN3O6
C -0.0145 -0.6341 -1.0352
O 2.3531 -0.5291 -1.5690
N -2.1947 0.1435 0.4008
O -2.7659 -1.1626 0.3807
N 1.1486 -2.8183 1.2132
H -0.1232 0.4123 -1.3050
H -2.0728 2.7082 -0.9564
H 2.3051 -0.2470 -0.6399
C 1.0858 2.7771 -0.1231
C -1.0120 2.8529 -0.8528
H -2.8397 -1.4133 1.3130
C -0.9813 0.1280 1.2015
H 1.0148 -3.4760 1.9654
C -0.1653 2.3652 0.2018
N -0.0891 -2.1578 0.9723
H 1.7709 -1.1567 1.3112
H 1.4701 -3.2868 0.3747
C 1.1650 -1.1728 -1.8238
Cl 0.8282 -0.9035 -3.5829
H -0.9199 -1.1436 -1.3574
C -0.5428 1.5792 1.4145
O 1.2695 -2.5520 -1.6221
H -1.3670 2.0690 1.9395
H -0.6452 -2.6523 0.2861
H 2.0068 -2.8509 -2.1650
O 1.3725 -0.3347 0.9489
H -0.9105 -1.3193 2.4336
C -0.2018 3.5082 -1.7172
O 1.0868 3.4761 -1.2881
H -2.8695 0.7294 0.8854
H 0.2940 1.5453 2.1063
H -0.3752 4.0258 -2.6421
O -1.2306 -0.4015 2.4861
C 0.1094 -0.7563 0.4906
H 2.0400 2.6484 0.3544

Rotational constants (GHz): 0.376, 0.352, 0.241